## Effects of one substituent, calculated (isolated molecules, 298.15 K, machine-learned potential, ±2 kJ/mol)

### Bond dissociation enthalpy

| substituent | molecule | product | bond dissociation enthalpy (kJ/mol) |
| --- | --- | --- | --- |
| 4-pyridyl | c1cc(C[SiH2]C2CCC2)ccn1 | c1cc(C[SiH]C2CCC2)ccn1 + [H] | 386.2 |
| fluoro | FC[SiH2]C1CCC1 | FC[SiH]C1CCC1 + [H] | 387.1 |
| cyclobutyl | C1CC(C[SiH2]C2CCC2)C1 | C1CC(C[SiH]C2CCC2)C1 + [H] | 387.4 |
| allyl | C=CCC[SiH2]C1CCC1 | C=CCC[SiH]C1CCC1 + [H] | 388.3 |
| H | C[SiH2]C1CCC1 | C[SiH]C1CCC1 + [H] | 389.0 |
| ethynyl | C#CC[SiH2]C1CCC1 | C#CC[SiH]C1CCC1 + [H] | 389.1 |

| substituent | molecule | product | bond dissociation enthalpy (kJ/mol) |
| --- | --- | --- | --- |
| bromo | O=C(O)CCCCCBr | [CH2]CCC(=O)O + [CH2]CBr | 366.6 |
| mercapto | O=C(O)CCCCCS | [CH2]CCC(=O)O + [CH2]CS | 368.8 |
| methylthio | CSCCCCCC(=O)O | [CH2]CSC + [CH2]CCC(=O)O | 369.5 |
| aminomethyl | NCCCCCCC(=O)O | [CH2]CCN + [CH2]CCC(=O)O | 369.7 |
| ethyl | CCCCCCCC(=O)O | [CH2]CCC + [CH2]CCC(=O)O | 369.9 |
| methyl | CCCCCCC(=O)O | [CH2]CC + [CH2]CCC(=O)O | 370.2 |
| tert-butyl | CC(C)(C)CCCCCC(=O)O | [CH2]CC(C)(C)C + [CH2]CCC(=O)O | 370.4 |
| H | CCCCCC(=O)O | [CH2]C + [CH2]CCC(=O)O | 370.7 |
| formyl | O=CCCCCCC(=O)O | [CH2]CC=O + [CH2]CCC(=O)O | 370.8 |
| methylsulfonyl | CS(=O)(=O)CCCCCC(=O)O | [CH2]CS(C)(=O)=O + [CH2]CCC(=O)O | 371.4 |
| cyclopropyl | O=C(O)CCCCCC1CC1 | [CH2]CCC(=O)O + [CH2]CC1CC1 | 372.2 |
| isopropyl | CC(C)CCCCCC(=O)O | [CH2]CC(C)C + [CH2]CCC(=O)O | 372.3 |
| carboxy | O=C(O)CCCCCC(=O)O | [CH2]CC(=O)O + [CH2]CCC(=O)O | 372.6 |
| hydroxymethyl | O=C(O)CCCCCCO | [CH2]CCC(=O)O + [CH2]CCO | 372.9 |
| chloro | O=C(O)CCCCCCl | [CH2]CCC(=O)O + [CH2]CCl | 373.0 |
| amino | NCCCCCC(=O)O | [CH2]CN + [CH2]CCC(=O)O | 373.6 |
| fluoro | O=C(O)CCCCCF | [CH2]CCC(=O)O + [CH2]CF | 373.7 |
| dimethylamino | CN(C)CCCCCC(=O)O | [CH2]CN(C)C + [CH2]CCC(=O)O | 373.9 |
| vinyl | C=CCCCCCC(=O)O | [CH2]CC=C + [CH2]CCC(=O)O | 374.1 |
| methoxycarbonyl | COC(=O)CCCCCC(=O)O | [CH2]CC(=O)OC + [CH2]CCC(=O)O | 374.4 |
| benzyl | O=C(O)CCCCCCc1ccccc1 | [CH2]CCC(=O)O + [CH2]CCc1ccccc1 | 374.6 |
| hydroxy | O=C(O)CCCCCO | [CH2]CCC(=O)O + [CH2]CO | 374.6 |
| methoxy | COCCCCCC(=O)O | [CH2]COC + [CH2]CCC(=O)O | 375.6 |
| carbamoyl | NC(=O)CCCCCC(=O)O | [CH2]CC(N)=O + [CH2]CCC(=O)O | 375.6 |
| acetyl | CC(=O)CCCCCC(=O)O | [CH2]CC(C)=O + [CH2]CCC(=O)O | 376.1 |
| phenyl | O=C(O)CCCCCc1ccccc1 | [CH2]CCC(=O)O + [CH2]Cc1ccccc1 | 377.0 |
| ethynyl | C#CCCCCCC(=O)O | C#CC[CH2] + [CH2]CCC(=O)O | 377.3 |
| trifluoromethyl | O=C(O)CCCCCC(F)(F)F | [CH2]CCC(=O)O + [CH2]CC(F)(F)F | 378.0 |
| acetoxy | CC(=O)OCCCCCC(=O)O | [CH2]COC(C)=O + [CH2]CCC(=O)O | 379.8 |
| cyano | N#CCCCCCC(=O)O | [CH2]CC#N + [CH2]CCC(=O)O | 381.5 |
| nitro | O=C(O)CCCCC[N+](=O)[O-] | [CH2]CCC(=O)O + [CH2]C[N+](=O)[O-] | 382.2 |
| acetamido | CC(=O)NCCCCCC(=O)O | [CH2]CNC(C)=O + [CH2]CCC(=O)O | 387.3 |

### Deprotonation enthalpy

| substituent | molecule | product | deprotonation enthalpy (kJ/mol) |
| --- | --- | --- | --- |
| carboxy | O=C(NC(C(=O)O)C1CC1)c1ccccc1 | O=C([N-]C(C(=O)O)C1CC1)c1ccccc1 | 1394.4 |
| methylsulfonyl | CS(=O)(=O)C(NC(=O)c1ccccc1)C1CC1 | CS(=O)(=O)C([N-]C(=O)c1ccccc1)C1CC1 | 1402.6 |
| nitro | O=C(NC(C1CC1)[N+](=O)[O-])c1ccccc1 | O=C([N-]C(C1CC1)[N+](=O)[O-])c1ccccc1 | 1409.3 |
| cyano | N#CC(NC(=O)c1ccccc1)C1CC1 | N#CC([N-]C(=O)c1ccccc1)C1CC1 | 1413.3 |
| chloro | O=C(NC(Cl)C1CC1)c1ccccc1 | O=C([N-]C(Cl)C1CC1)c1ccccc1 | 1421.4 |
| carbamoyl | NC(=O)C(NC(=O)c1ccccc1)C1CC1 | NC(=O)C([N-]C(=O)c1ccccc1)C1CC1 | 1423.7 |
| acetamido | CC(=O)NC(NC(=O)c1ccccc1)C1CC1 | CC(=O)NC([N-]C(=O)c1ccccc1)C1CC1 | 1428.5 |
| trifluoromethyl | O=C(NC(C1CC1)C(F)(F)F)c1ccccc1 | O=C([N-]C(C1CC1)C(F)(F)F)c1ccccc1 | 1429.9 |
| mercapto | O=C(NC(S)C1CC1)c1ccccc1 | O=C([N-]C(S)C1CC1)c1ccccc1 | 1432.1 |
| hydroxymethyl | O=C(NC(CO)C1CC1)c1ccccc1 | O=C([N-]C(CO)C1CC1)c1ccccc1 | 1437.5 |
| acetyl | CC(=O)C(NC(=O)c1ccccc1)C1CC1 | CC(=O)C([N-]C(=O)c1ccccc1)C1CC1 | 1440.9 |
| fluoro | O=C(NC(F)C1CC1)c1ccccc1 | O=C([N-]C(F)C1CC1)c1ccccc1 | 1441.0 |
| hydroxy | O=C(NC(O)C1CC1)c1ccccc1 | O=C([N-]C(O)C1CC1)c1ccccc1 | 1442.7 |
| acetoxy | CC(=O)OC(NC(=O)c1ccccc1)C1CC1 | CC(=O)OC([N-]C(=O)c1ccccc1)C1CC1 | 1443.8 |
| formyl | O=CC(NC(=O)c1ccccc1)C1CC1 | O=CC([N-]C(=O)c1ccccc1)C1CC1 | 1444.4 |
| methylthio | CSC(NC(=O)c1ccccc1)C1CC1 | CSC([N-]C(=O)c1ccccc1)C1CC1 | 1445.6 |
| ethynyl | C#CC(NC(=O)c1ccccc1)C1CC1 | C#CC([N-]C(=O)c1ccccc1)C1CC1 | 1451.0 |
| dimethylamino | CN(C)C(NC(=O)c1ccccc1)C1CC1 | CN(C)C([N-]C(=O)c1ccccc1)C1CC1 | 1453.6 |
| aminomethyl | NCC(NC(=O)c1ccccc1)C1CC1 | NCC([N-]C(=O)c1ccccc1)C1CC1 | 1455.4 |
| vinyl | C=CC(NC(=O)c1ccccc1)C1CC1 | C=CC([N-]C(=O)c1ccccc1)C1CC1 | 1458.4 |
| amino | NC(NC(=O)c1ccccc1)C1CC1 | NC([N-]C(=O)c1ccccc1)C1CC1 | 1459.9 |
| cyclopropyl | O=C(NC(C1CC1)C1CC1)c1ccccc1 | O=C([N-]C(C1CC1)C1CC1)c1ccccc1 | 1460.4 |
| tert-butyl | CC(C)(C)C(NC(=O)c1ccccc1)C1CC1 | CC(C)(C)C([N-]C(=O)c1ccccc1)C1CC1 | 1461.4 |
| methoxy | COC(NC(=O)c1ccccc1)C1CC1 | COC([N-]C(=O)c1ccccc1)C1CC1 | 1461.5 |
| methoxycarbonyl | COC(=O)C(NC(=O)c1ccccc1)C1CC1 | COC(=O)C([N-]C(=O)c1ccccc1)C1CC1 | 1462.5 |
| isopropyl | CC(C)C(NC(=O)c1ccccc1)C1CC1 | CC(C)C([N-]C(=O)c1ccccc1)C1CC1 | 1463.5 |
| ethyl | CCC(NC(=O)c1ccccc1)C1CC1 | CCC([N-]C(=O)c1ccccc1)C1CC1 | 1465.7 |
| methyl | CC(NC(=O)c1ccccc1)C1CC1 | CC([N-]C(=O)c1ccccc1)C1CC1 | 1466.0 |
| H | O=C(NCC1CC1)c1ccccc1 | O=C([N-]CC1CC1)c1ccccc1 | 1469.3 |